Isomers, calculated (gas phase, 298.15 K)

C9H19NO (±0.2 kcal/mol)

{"isomer": "NC[C@H]1CCCCC[C@H]1CO", "delta_h_relative_to_the_lowest_isomer_listed_kcal_per_mol": 0.0}
{"isomer": "NC[C@H]1CCCCC[C@@H]1CO", "delta_h_relative_to_the_lowest_isomer_listed_kcal_per_mol": 0.0}

C7H11NO2 (±0.2 kcal/mol)

{"isomer": "CN(C)/C=C/C=C/C(=O)O", "delta_h_relative_to_the_lowest_isomer_listed_kcal_per_mol": 0.0}
{"isomer": "CN(C)/C=C/C=C\\C(=O)O", "delta_h_relative_to_the_lowest_isomer_listed_kcal_per_mol": 0.5}
{"isomer": "CN(C)/C=C\\C=C\\C(=O)O", "delta_h_relative_to_the_lowest_isomer_listed_kcal_per_mol": 4.4}
{"isomer": "CN(C)/C=C\\C=C/C(=O)O", "delta_h_relative_to_the_lowest_isomer_listed_kcal_per_mol": 6.7}

C7H12N2O3 (±0.5 kcal/mol)

{"isomer": "CC(=O)N[C@H](O)[C@@H](O)CCC#N", "delta_h_relative_to_the_lowest_isomer_listed_kcal_per_mol": 0.0}
{"isomer": "CC(=O)NC[C@H](O)[C@H](O)CC#N", "delta_h_relative_to_the_lowest_isomer_listed_kcal_per_mol": 2.8}
{"isomer": "CN(C)C(=O)/C=C\\[C@H](O)C(N)=O", "delta_h_relative_to_the_lowest_isomer_listed_kcal_per_mol": 4.5}
{"isomer": "CC(=O)NC[C@](O)(C#N)CCO", "delta_h_relative_to_the_lowest_isomer_listed_kcal_per_mol": 8.1}
{"isomer": "CC(=O)N[C@H](O)/C=C/C(=O)CN", "delta_h_relative_to_the_lowest_isomer_listed_kcal_per_mol": 14.4}

C3H8N2 (±0.2 kcal/mol)

{"isomer": "C/N=C(/C)N", "delta_h_relative_to_the_lowest_isomer_listed_kcal_per_mol": 0.0}
{"isomer": "CC(=N)CN", "delta_h_relative_to_the_lowest_isomer_listed_kcal_per_mol": 5.1}
{"isomer": "C/C(N)=C/N", "delta_h_relative_to_the_lowest_isomer_listed_kcal_per_mol": 5.6}
{"isomer": "CN(C)C=N", "delta_h_relative_to_the_lowest_isomer_listed_kcal_per_mol": 9.1}
{"isomer": "N=CCCN", "delta_h_relative_to_the_lowest_isomer_listed_kcal_per_mol": 10.4}
{"isomer": "C/C=N/CN", "delta_h_relative_to_the_lowest_isomer_listed_kcal_per_mol": 10.5}
{"isomer": "N/C=C\\CN", "delta_h_relative_to_the_lowest_isomer_listed_kcal_per_mol": 11.1}
{"isomer": "NC[C@H]1CN1", "delta_h_relative_to_the_lowest_isomer_listed_kcal_per_mol": 26.8}